Geometry and vibrations (calculated, gas phase, Å, at the energy minimum)

CS(=O)(=O)C=C=CCCN, C6H11NO2S:

21
C6H11NO2S
C 0.4442 -0.3176 -1.4416
C 0.6137 -0.8787 -0.2730
C -1.6887 -1.0924 1.5107
H -1.9392 -1.2928 0.4607
H -0.4784 -2.8491 1.8210
N -1.6353 0.3252 1.8470
H -2.5449 0.7472 1.7219
H -2.4671 -1.5543 2.1176
C 1.8941 1.9291 -2.1861
O -0.6595 1.7146 -2.5784
H 1.8364 3.0059 -2.3290
C 0.7642 -1.3917 0.9176
H 2.6549 1.6774 -1.4535
H -0.0805 -1.4874 2.8602
H 2.0724 1.4313 -3.1352
H -1.0045 0.8242 1.2300
C -0.3665 -1.7622 1.8446
H 0.3163 -0.8601 -2.3690
O 0.1741 1.9805 -0.2488
S 0.3161 1.4356 -1.5675
H 1.7782 -1.5847 1.2508

Vibrational wavenumbers, cm⁻¹: 32, 52, 97, 124, 158, 202, 215, 276, 293, 321, 344, 367, 404, 440, 504, 549, 651, 687, 752, 804, 846, 856, 887, 918, 971, 977, 982, 1069, 1107, 1142, 1173, 1179, 1238, 1249, 1346, 1352, 1374, 1377, 1406, 1441, 1461, 1462, 1472, 1518, 1679, 2011, 2973, 3036, 3061, 3081, 3091, 3151, 3166, 3178, 3184, 3498, 3585
Zero-point energy: 4.635 eV
Entropy at 298.15 K (vibrations below 60 cm^-1 counted as 60): 442.4 J/(mol K)
Rotational constants (GHz): 2.191, 0.678, 0.604

CS(=O)(=O)C=C=CCc1ccc(C#N)cc1, C12H11NO2S:

27
C12H11NO2S
H 0.9362 -2.2383 2.4636
H -1.0980 0.6860 -3.0904
H 2.4013 1.4526 0.0887
C 0.6748 2.3139 1.0364
H -1.4290 -2.5853 0.9975
H 2.5307 -2.1981 1.6652
C -1.2900 -1.6588 -0.8983
C 1.4821 -1.9213 1.5792
C -0.7098 2.4727 0.9924
C -1.4338 1.8884 -0.0391
C -0.7941 1.1454 -1.0278
H -2.5079 2.0128 -0.0741
O 1.5116 -2.2883 -0.9939
C -1.5737 0.4836 -2.1286
N 2.0424 3.3801 2.9636
H -1.2076 3.0492 1.7582
H -2.5807 0.9010 -2.1840
C 1.4309 2.9085 2.1005
H 1.3758 -0.8540 1.4052
C 1.3279 1.5703 0.0492
C 0.5927 0.9875 -0.9702
H 1.0955 0.3855 -1.7152
C -1.6630 -1.0155 -1.9708
C -0.8314 -2.2972 0.1429
S 0.8625 -2.7967 0.1771
H -2.0448 -1.5884 -2.8078
O 0.8995 -4.1957 0.4805

Vibrational wavenumbers, cm⁻¹: 19, 34, 47, 67, 78, 111, 147, 181, 195, 215, 282, 294, 320, 335, 354, 408, 414, 432, 469, 502, 545, 547, 558, 638, 655, 687, 708, 751, 769, 791, 823, 856, 857, 871, 934, 962, 975, 977, 981, 992, 1041, 1113, 1128, 1179, 1199, 1201, 1219, 1233, 1242, 1319, 1337, 1350, 1352, 1380, 1419, 1444, 1460, 1463, 1485, 1549, 1613, 1661, 2023, 2280, 3041, 3058, 3082, 3162, 3164, 3173, 3184, 3186, 3190, 3206, 3210
Zero-point energy: 5.525 eV
Entropy at 298.15 K (vibrations below 60 cm^-1 counted as 60): 525.7 J/(mol K)
Rotational constants (GHz): 0.687, 0.344, 0.258

CS(=O)(=O)C=C=CCc1ccccc1, C11H12O2S:

26
C11H12O2S
H -1.1302 -3.0836 0.3976
H 0.1208 1.1702 -1.9096
H -0.0039 3.2033 -0.4116
C -1.5798 0.8428 1.0912
H 1.5308 -0.7433 -2.5674
H -1.8619 -0.9702 2.1426
C 1.0056 1.3716 0.0358
C 0.8610 0.7830 -1.2211
C -1.2479 2.0880 0.8869
C -1.2611 -2.4654 -0.4865
C 1.9394 0.8440 0.9241
C 1.6465 -0.3039 -1.5862
H 3.1903 -1.6692 -0.9760
H 2.0548 1.2914 1.9032
O -2.6117 -0.3978 -1.2940
C 2.5782 -0.8248 -0.6924
O -3.7044 -2.0119 0.2523
H 3.4442 -0.6473 1.2637
S -2.5425 -1.2910 -0.1776
H 0.5955 3.1028 1.2309
H -1.6059 -3.0714 -1.3218
H -2.0003 2.8531 1.0392
H -0.3485 -1.9322 -0.7394
C 2.7214 -0.2500 0.5652
C -1.9159 -0.4117 1.2178
C 0.1256 2.5238 0.4331

Vibrational wavenumbers, cm⁻¹: 18, 28, 59, 78, 82, 164, 181, 216, 285, 292, 321, 334, 352, 410, 431, 494, 502, 517, 549, 628, 679, 686, 712, 753, 768, 793, 826, 857, 861, 932, 934, 957, 978, 983, 989, 1007, 1019, 1050, 1100, 1110, 1172, 1177, 1200, 1201, 1230, 1241, 1332, 1339, 1352, 1364, 1379, 1418, 1460, 1465, 1484, 1488, 1535, 1633, 1655, 2023, 3038, 3056, 3079, 3160, 3163, 3171, 3173, 3176, 3186, 3187, 3195, 3206
Zero-point energy: 5.571 eV
Entropy at 298.15 K (vibrations below 60 cm^-1 counted as 60): 488.7 J/(mol K)
Rotational constants (GHz): 0.997, 0.452, 0.372

CS(=O)(=O)CC=C=CC1CC1, C8H12O2S:

23
C8H12O2S
O 0.8298 1.0511 3.6572
H 2.7708 1.7227 1.7112
H -1.8393 1.6300 -3.4571
C 0.4037 -1.1058 2.2494
C -0.8250 -0.4922 1.6508
S 1.5561 0.1206 2.8422
H 1.2063 1.4182 0.9034
H -1.4811 0.0477 2.3225
C -0.9087 0.3266 -1.9156
C -1.3607 -0.6556 -0.9075
C -1.1026 -0.5716 0.3732
H -0.3398 1.1581 -1.5257
H 0.2909 0.3224 -3.7875
C 2.0705 0.9615 1.3765
H -0.6188 -1.2239 -3.4766
H -2.7356 0.0757 -3.1466
H 2.5645 0.2563 0.7140
C -0.5353 -0.1635 -3.2923
H 0.9383 -1.7394 1.5448
H -1.9501 -1.4945 -1.2667
H 0.1787 -1.6827 3.1480
O 2.6885 -0.5758 3.3785
C -1.8013 0.6142 -3.0960

Vibrational wavenumbers, cm⁻¹: 26, 38, 60, 101, 139, 172, 193, 242, 279, 305, 333, 378, 399, 464, 502, 540, 552, 692, 753, 773, 806, 831, 867, 886, 908, 924, 956, 971, 984, 1034, 1054, 1078, 1130, 1133, 1164, 1184, 1202, 1204, 1219, 1266, 1288, 1349, 1369, 1382, 1446, 1461, 1463, 1474, 1483, 1518, 2024, 3063, 3064, 3130, 3134, 3147, 3152, 3167, 3170, 3178, 3179, 3234, 3248
Zero-point energy: 5.075 eV
Entropy at 298.15 K (vibrations below 60 cm^-1 counted as 60): 460.9 J/(mol K)
Rotational constants (GHz): 2.322, 0.383, 0.363

CS(=O)(=O)CC=C=Cc1ccc(F)cc1, C11H11FO2S:

26
C11H11FO2S
C 1.3159 -3.4891 0.5672
H -1.9005 2.4797 0.3622
C 0.7510 2.0148 1.3879
C -0.9478 1.8028 -1.4610
O 1.2646 3.6080 -0.6031
H -2.4306 -1.1334 -1.3551
H 2.8547 -2.0907 0.0738
S 0.2642 3.3969 0.4027
H -1.9741 -3.1486 -0.0419
C -0.9196 -2.9090 -0.0145
H 1.6799 2.3138 1.8677
C -1.2102 0.5321 -1.2943
H 1.2478 -0.4780 -0.9366
O -0.1090 4.4632 1.2847
C 0.8902 -1.4024 -0.5021
H -1.6301 3.7534 -0.8416
H -0.4890 2.1456 -2.3806
C -0.4779 -1.6900 -0.5309
C -1.2243 2.8369 -0.4119
H 0.9124 1.1503 0.7507
H -0.3555 -4.7621 0.9470
C -0.0262 -3.8175 0.5410
C 1.7950 -2.2968 0.0506
F 2.1873 -4.3591 1.1002
H -0.0152 1.8215 2.1333
C -1.4529 -0.7422 -1.0954

Vibrational wavenumbers, cm⁻¹: 12, 30, 52, 83, 100, 136, 187, 199, 243, 277, 299, 312, 352, 379, 421, 423, 426, 466, 507, 521, 564, 595, 643, 685, 721, 758, 780, 808, 834, 851, 865, 887, 906, 962, 965, 977, 984, 1021, 1033, 1112, 1134, 1163, 1176, 1187, 1218, 1267, 1269, 1295, 1319, 1337, 1350, 1378, 1426, 1448, 1461, 1463, 1472, 1553, 1639, 1656, 2013, 3065, 3068, 3136, 3149, 3164, 3170, 3180, 3180, 3185, 3216, 3218
Zero-point energy: 5.352 eV
Entropy at 298.15 K (vibrations below 60 cm^-1 counted as 60): 504.8 J/(mol K)
Rotational constants (GHz): 1.125, 0.231, 0.207

C[S@@](=O)C=C=CCC#N, C6H7NOS:

16
C6H7NOS
H 0.7159 2.1998 0.7330
N -2.0879 3.6792 2.4516
C -1.4753 2.2739 0.3257
C 1.9367 -2.4936 -0.9859
C -0.0077 0.2892 0.3940
S 0.4033 -1.6582 -1.4111
C -1.8299 3.0580 1.5117
H 2.6788 -1.7567 -0.6853
O -0.5981 -2.7227 -1.6286
H -1.4363 2.9521 -0.5273
H -0.0088 -1.7261 1.0229
C -0.1442 1.5841 0.5018
H 2.2620 -3.0199 -1.8798
H -2.2587 1.5432 0.1355
C 0.1152 -0.9991 0.2279
H 1.7348 -3.2032 -0.1861

Vibrational wavenumbers, cm⁻¹: 34, 44, 66, 114, 176, 216, 238, 296, 346, 359, 368, 460, 536, 550, 689, 716, 773, 865, 917, 943, 952, 972, 1034, 1110, 1132, 1217, 1244, 1317, 1331, 1425, 1453, 1471, 1472, 2019, 2300, 3045, 3064, 3121, 3154, 3158, 3159, 3172
Zero-point energy: 3.163 eV
Entropy at 298.15 K (vibrations below 60 cm^-1 counted as 60): 426.9 J/(mol K)
Rotational constants (GHz): 4.889, 0.463, 0.445